Computed bond dissociation enthalpies (gas phase, 298.15 K, ±1.8 kJ/mol)

C=CC(=C)C(F)(F)F

bond: radicals formed | bond dissociation enthalpy (kJ/mol)
- C-F: C=CC(=C)[C](F)F + [F] | 492
- C-C: [CH]=C + C=[C]C(F)(F)F | 487
- C-H: [CH]=C(C=C)C(F)(F)F + [H] | 475
- C-H: [CH]=CC(=C)C(F)(F)F + [H] | 469
- C-H: C=[C]C(=C)C(F)(F)F + [H] | 429
- C-C: C=[C]C=C + F[C](F)F | 410

C=CC(=C)C(F)F

- C-C: [CH]=C + C=[C]C(F)F | 483
- C-H: [CH]=C(C=C)C(F)F + [H] | 473
- C-H: [CH]=CC(=C)C(F)F + [H] | 466
- C-F: C=CC(=C)[CH]F + [F] | 447
- C-H: C=[C]C(=C)C(F)F + [H] | 426
- C-C: C=[C]C=C + F[CH]F | 393
- C-H: C=CC(=C)[C](F)F + [H] | 387

C=CC(=C)C(N)=O

- C-C: [CH]=C + C=[C]C(N)=O | 470
- C-H: [CH]=C(C=C)C(N)=O + [H] | 469
- C-H: [CH]=CC(=C)C(N)=O + [H] | 467
- N-H: C=CC(=C)C([NH])=O + [H] | 466
- C-H: C=[C]C(=C)C(N)=O + [H] | 413
- C-N: C=CC(=C)[C]=O + [NH2] | 405
- C-C: C=[C]C=C + N[C]=O | 364

C=CC(=C)C1CC1

- C-H: [CH]=C(C=C)C1CC1 + [H] | 471
- C-C: [CH]=C + C=[C]C1CC1 | 468
- C-H: [CH]=CC(=C)C1CC1 + [H] | 467
- C-H: C=CC(=C)C1[CH]C1 + [H] | 455
- C-H: C=[C]C(=C)C1CC1 + [H] | 425
- C-C: C=[C]C=C + [CH]1CC1 | 422
- C-H: C=CC(=C)[C]1CC1 + [H] | 407

C=CC(=C)C1CO1

- C-H: [CH]=C(C=C)C1CO1 + [H] | 476
- C-C: [CH]=C + C=[C]C1CO1 | 476
- C-H: [CH]=CC(=C)C1CO1 + [H] | 464
- C-H: C=CC(=C)C1[CH]O1 + [H] | 435
- C-H: C=[C]C(=C)C1CO1 + [H] | 427
- C-C: C=[C]C=C + [CH]1CO1 | 409
- C-H: C=CC(=C)[C]1CO1 + [H] | 401

C=CC(=C)C=C

- C-H: [CH]=C(C=C)C=C + [H] | 471
- C-H: [CH]=CC(=C)C=C + [H] | 467
- C-C: [CH]=C + C=[C]C=C | 431
- C-H: C=[C]C(=C)C=C + [H] | 422